**Calculated bond dissociation enthalpies (gas phase, 298.15 K, some bonds left out, machine-learned potential, ±0.5 kcal/mol)**

**CC(CCC#N)c1ccccc1**

| bond | radicals formed | bond dissociation enthalpy (kcal/mol) |
| --- | --- | --- |
| C-C | [CH3] + N#CCC[CH]c1ccccc1 | 78.8 |
| C-C | C[CH]c1ccccc1 + [CH2]CC#N | 79.2 |
| C-C | [CH2]C(C)c1ccccc1 + [CH2]C#N | 85.0 |
| C-C | [CH2]CC(C)c1ccccc1 + [C]#N | 122.5 |
| C-C | C[CH]CCC#N + [c]1ccccc1 | 102.5 |
| C-H | [CH2]C(CCC#N)c1ccccc1 + [H] | 101.7 |
| C-H | C[C](CCC#N)c1ccccc1 + [H] | 88.6 |
| C-H | CC([CH]CC#N)c1ccccc1 + [H] | 100.9 |
| C-H | CC(C[CH]C#N)c1ccccc1 + [H] | 93.9 |
| C-H | CC(CCC#N)c1[c]cccc1 + [H] | 111.9 |
| C-H | CC(CCC#N)c1c[c]ccc1 + [H] | 112.5 |
| C-H | CC(CCC#N)c1cc[c]cc1 + [H] | 113.0 |

**CC(CCC(=O)O)C(=O)O**

| bond | radicals formed | bond dissociation enthalpy (kcal/mol) |
| --- | --- | --- |
| C-C | [CH3] + O=C(O)[CH]CCC(=O)O | 83.5 |
| C-C | C[CH]C(=O)O + [CH2]CC(=O)O | 82.7 |
| C-C | [CH2]C(C)C(=O)O + [CH2]C(=O)O | 87.4 |
| C-C | [CH2]CC(C)C(=O)O + O=[C]O | 94.0 |
| C-O | CC(CC[C]=O)C(=O)O + [OH] | 110.1 |
| C-C | C[CH]CCC(=O)O + O=[C]O | 92.0 |
| C-O | CC([C]=O)CCC(=O)O + [OH] | 109.4 |
| C-H | [CH2]C(CCC(=O)O)C(=O)O + [H] | 103.0 |
| C-H | C[C](CCC(=O)O)C(=O)O + [H] | 90.4 |
| C-H | CC([CH]CC(=O)O)C(=O)O + [H] | 100.9 |
| C-H | CC(C[CH]C(=O)O)C(=O)O + [H] | 95.4 |
| O-H | CC(CCC([O])=O)C(=O)O + [H] | 109.9 |
| O-H | CC(CCC(=O)O)C([O])=O + [H] | 109.7 |

**CC(CCC(=O)O)C(=O)OO**

| bond | radicals formed | bond dissociation enthalpy (kcal/mol) |
| --- | --- | --- |
| C-C | [CH3] + O=C(O)CC[CH]C(=O)OO | 84.0 |
| C-C | C[CH]C(=O)OO + [CH2]CC(=O)O | 83.1 |
| C-C | [CH2]C(C)C(=O)OO + [CH2]C(=O)O | 87.8 |
| C-C | [CH2]CC(C)C(=O)OO + O=[C]O | 93.8 |
| C-O | CC(CC[C]=O)C(=O)OO + [OH] | 110.2 |
| C-O | CC([C]=O)CCC(=O)O + [O]O | 83.0 |
| O-O | CC(CCC(=O)O)C([O])=O + [OH] | 46.5 |
| C-H | [CH2]C(CCC(=O)O)C(=O)OO + [H] | 102.7 |
| C-H | C[C](CCC(=O)O)C(=O)OO + [H] | 90.7 |
| C-H | CC([CH]CC(=O)O)C(=O)OO + [H] | 100.7 |
| C-H | CC(C[CH]C(=O)O)C(=O)OO + [H] | 94.8 |
| O-H | CC(CCC([O])=O)C(=O)OO + [H] | 110.7 |
| O-H | CC(CCC(=O)O)C(=O)O[O] + [H] | 98.1 |

**CC(CCC(=O)O)Cc1ccccc1**

| bond | radicals formed | bond dissociation enthalpy (kcal/mol) |
| --- | --- | --- |
| C-C | [CH3] + O=C(O)CC[CH]Cc1ccccc1 | 88.5 |
| C-C | C[CH]Cc1ccccc1 + [CH2]CC(=O)O | 88.5 |
| C-C | [CH2]C(C)Cc1ccccc1 + [CH2]C(=O)O | 86.1 |
| C-C | [CH2]CC(C)Cc1ccccc1 + O=[C]O | 92.9 |
| C-O | CC(CC[C]=O)Cc1ccccc1 + [OH] | 109.6 |
| C-C | C[CH]CCC(=O)O + [CH2]c1ccccc1 | 76.2 |
| C-C | [CH2]C(C)CCC(=O)O + [c]1ccccc1 | 103.3 |
| C-H | [CH2]C(CCC(=O)O)Cc1ccccc1 + [H] | 102.1 |
| C-H | C[C](CCC(=O)O)Cc1ccccc1 + [H] | 97.7 |
| C-H | CC([CH]CC(=O)O)Cc1ccccc1 + [H] | 99.5 |
| C-H | CC(C[CH]C(=O)O)Cc1ccccc1 + [H] | 93.5 |
| O-H | CC(CCC([O])=O)Cc1ccccc1 + [H] | 109.6 |
| C-H | CC([CH]c1ccccc1)CCC(=O)O + [H] | 87.9 |
| C-H | CC(CCC(=O)O)Cc1[c]cccc1 + [H] | 112.8 |
| C-H | CC(CCC(=O)O)Cc1c[c]ccc1 + [H] | 112.8 |
| C-H | CC(CCC(=O)O)Cc1cc[c]cc1 + [H] | 113.0 |

**CC(CCC(=O)O)N(C)C**

| bond | radicals formed | bond dissociation enthalpy (kcal/mol) |
| --- | --- | --- |
| C-C | [CH3] + CN(C)[CH]CCC(=O)O | 82.2 |
| C-C | C[CH]N(C)C + [CH2]CC(=O)O | 82.1 |
| C-C | [CH2]C(C)N(C)C + [CH2]C(=O)O | 87.5 |
| C-C | [CH2]CC(C)N(C)C + O=[C]O | 94.6 |
| C-O | CC(CC[C]=O)N(C)C + [OH] | 110.0 |
| C-N | C[CH]CCC(=O)O + C[N]C | 78.8 |
| C-N | C[N]C(C)CCC(=O)O + [CH3] | 77.5 |
| C-H | [CH2]C(CCC(=O)O)N(C)C + [H] | 102.3 |
| C-H | C[C](CCC(=O)O)N(C)C + [H] | 92.9 |
| C-H | CC([CH]CC(=O)O)N(C)C + [H] | 97.8 |
| C-H | CC(C[CH]C(=O)O)N(C)C + [H] | 95.1 |
| O-H | CC(CCC([O])=O)N(C)C + [H] | 109.0 |
| C-H | [CH2]N(C)C(C)CCC(=O)O + [H] | 92.9 |

**CC(CCC(=O)O)N=[N+]=[N-]**

| bond | radicals formed | bond dissociation enthalpy (kcal/mol) |
| --- | --- | --- |
| C-C | [CH3] + [N-]=[N+]=N[CH]CCC(=O)O | 83.1 |
| C-C | C[CH]N=[N+]=[N-] + [CH2]CC(=O)O | 82.1 |
| C-C | [CH2]C(C)N=[N+]=[N-] + [CH2]C(=O)O | 88.3 |
| C-C | [CH2]CC(C)N=[N+]=[N-] + O=[C]O | 94.1 |
| C-O | CC(CC[C]=O)N=[N+]=[N-] + [OH] | 109.9 |
| C-N | C[CH]CCC(=O)O + [N]=[N+]=[N-] | 74.2 |
| C-H | [CH2]C(CCC(=O)O)N=[N+]=[N-] + [H] | 102.9 |
| C-H | C[C](CCC(=O)O)N=[N+]=[N-] + [H] | 90.6 |
| C-H | CC([CH]CC(=O)O)N=[N+]=[N-] + [H] | 101.3 |
| C-H | CC(C[CH]C(=O)O)N=[N+]=[N-] + [H] | 95.0 |
| O-H | CC(CCC([O])=O)N=[N+]=[N-] + [H] | 110.2 |

**CC(CCC(=O)O)OS(=O)(=O)O**

| bond | radicals formed | bond dissociation enthalpy (kcal/mol) |
| --- | --- | --- |
| C-C | [CH3] + O=C(O)CC[CH]OS(=O)(=O)O | 92.7 |
| C-C | C[CH]OS(=O)(=O)O + [CH2]CC(=O)O | 96.9 |
| C-C | [CH2]C(C)OS(=O)(=O)O + [CH2]C(=O)O | 93.2 |
| C-C | [CH2]CC(C)OS(=O)(=O)O + O=[C]O | 99.0 |
| C-O | CC(CC[C]=O)OS(=O)(=O)O + [OH] | 113.3 |
| C-O | C[CH]CCC(=O)O + [O]S(=O)(=O)O | 98.3 |
| O-S | CC([O])CCC(=O)O + O=[S](=O)O | 90.7 |
| O-S | CC(CCC(=O)O)O[S](=O)=O + [OH] | 98.6 |
| C-H | [CH2]C(CCC(=O)O)OS(=O)(=O)O + [H] | 103.5 |
| C-H | C[C](CCC(=O)O)OS(=O)(=O)O + [H] | 99.7 |
| C-H | CC([CH]CC(=O)O)OS(=O)(=O)O + [H] | 100.9 |
| C-H | CC(C[CH]C(=O)O)OS(=O)(=O)O + [H] | 94.9 |
| O-H | CC(CCC([O])=O)OS(=O)(=O)O + [H] | 113.3 |
| O-H | CC(CCC(=O)O)OS([O])(=O)=O + [H] | 113.1 |

**CC(CCC(=O)O)S(C)(=O)=O**

| bond | radicals formed | bond dissociation enthalpy (kcal/mol) |
| --- | --- | --- |
| C-C | [CH3] + CS(=O)(=O)[CH]CCC(=O)O | 90.3 |
| C-C | C[CH]S(C)(=O)=O + [CH2]CC(=O)O | 90.4 |
| C-C | [CH2]C(C)S(C)(=O)=O + [CH2]C(=O)O | 85.9 |
| C-C | [CH2]CC(C)S(C)(=O)=O + O=[C]O | 94.1 |
| C-O | CC(CC[C]=O)S(C)(=O)=O + [OH] | 109.9 |
| C-S | C[CH]CCC(=O)O + C[S](=O)=O | 72.0 |
| C-S | CC(CCC(=O)O)[S](=O)=O + [CH3] | 70.7 |
| C-H | [CH2]C(CCC(=O)O)S(C)(=O)=O + [H] | 101.3 |
| C-H | C[C](CCC(=O)O)S(C)(=O)=O + [H] | 96.7 |
| C-H | CC([CH]CC(=O)O)S(C)(=O)=O + [H] | 96.9 |
| C-H | CC(C[CH]C(=O)O)S(C)(=O)=O + [H] | 94.2 |
| O-H | CC(CCC([O])=O)S(C)(=O)=O + [H] | 110.4 |
| C-H | [CH2]S(=O)(=O)C(C)CCC(=O)O + [H] | 103.8 |